Computed positions (bohr) and forces (hartree/bohr, ±0.00018), distorted molecules. Atoms in the order of the SMILES, hydrogens last

CO/C(CC#N)=N/CO

Energy above the relaxed shape: 0.0188 hartree

{"atoms": ["C", "O", "C", "C", "C", "N", "N", "C", "O", "H", "H", "H", "H", "H", "H", "H", "H"],
 "positions": [[2.125, 3.053, 3.224], [0.258, 3.029, 1.27], [-0.069, 0.622, 0.25], [-2.069, 1.043, -1.927], [-0.8, 1.38, -4.359], [0.225, 1.615, -6.273], [0.954, -1.207, 0.923], [0.348, -3.536, -0.399], [-2.106, -4.422, 0.18], [1.543, 1.849, 4.782], [3.924, 2.38, 2.496], [2.258, 5.008, 3.82], [-3.252, 2.682, -1.56], [-3.252, -0.637, -2.004], [0.392, -3.304, -2.446], [1.766, -4.93, 0.128], [-2.152, -4.783, 1.956]],
 "forces": [[-0.0015, 0.0041, -0.0007], [0.0067, -0.0294, -0.0003], [-0.096, 0.1776, -0.062], [0.0128, -0.0137, 0.0095], [-0.0006, -0.0008, 0.0029], [0.0005, 0.0001, -0.0008], [0.0694, -0.1306, 0.0444], [0.0022, -0.0113, 0.0014], [0.003, 0.0028, 0.0], [0.0002, 0.0001, 0.0012], [0.0009, 0.0005, 0.0005], [0.001, -0.0002, 0.0009], [0.0037, -0.0004, 0.0042], [-0.0017, 0.0006, -0.0023], [0.0003, 0.0017, 0.0011], [-0.0006, -0.0002, -0.0006], [-0.0003, -0.0008, 0.0006]]}

N#C[C@H]1CCCO1

Energy above the relaxed shape: 0.3026 hartree

{"atoms": ["N", "C", "C", "C", "C", "C", "O", "H", "H", "H", "H", "H", "H", "H"],
 "positions": [[0.522, 3.005, -4.376], [-0.165, 1.216, -3.57], [-0.275, -0.603, -2.282], [1.419, -1.643, 0.327], [0.945, 0.203, 1.828], [-1.744, 0.768, 1.813], [-2.96, -0.647, -0.516], [-1.146, -2.355, -3.249], [3.2, -1.614, -0.794], [1.382, -3.822, 0.769], [1.777, -0.359, 3.718], [2.331, 2.119, 1.711], [-1.722, 3.103, 1.483], [-2.827, 0.968, 3.168]],
 "forces": [[0.0453, 0.1535, -0.0823], [0.0053, 0.1489, -0.0973], [-0.1229, -0.3942, 0.23], [0.0774, -0.1492, -0.228], [0.0549, 0.156, 0.1908], [0.0411, 0.076, -0.1803], [0.0622, 0.0526, 0.0364], [0.03, 0.0216, 0.0038], [0.0074, 0.0047, 0.0238], [-0.0257, 0.0466, -0.0072], [-0.0211, 0.0041, -0.0043], [-0.0408, -0.0489, -0.0151], [-0.0065, -0.0517, -0.0122], [-0.1067, -0.0201, 0.1419]]}